Bonds broken and formed (computed, gas phase, 298.15 K, bond dissociation enthalpies in kJ/mol, ±2 kJ/mol):

COCOC(=O)C(O)C=O + hydrogen peroxide (OO) → COCOC(=O)C(O)O + formic acid (O=CO): ΔH -322 kJ/mol
  broken: C-C in COCOC(=O)C(O)C=O 278, O-O in hydrogen peroxide (OO) 210
  formed: C-O in COCOC(=O)C(O)O 353, C-O in formic acid (O=CO) 457